Calculated vibrations of CP(C)[C@@H](F)OCCC(=O)Oc1nnsn1, C7H11FN3O3PS (isolated molecules, harmonic)

Harmonic vibrations (cm^-1): 8, 26, 33, 47, 58, 67, 92, 108, 155, 178, 190, 205, 225, 256, 270, 309, 323, 339, 390, 421, 459, 554, 571, 613, 620, 660, 691, 706, 732, 771, 808, 827, 845, 873, 882, 894, 901, 946, 967, 1000, 1009, 1041, 1064, 1102, 1163, 1192, 1220, 1250, 1287, 1316, 1320, 1339, 1357, 1366, 1398, 1433, 1461, 1465, 1469, 1477, 1483, 1510, 1516, 1839, 2998, 3028, 3030, 3050, 3067, 3105, 3115, 3116, 3134, 3137, 3138
Zero-point energy: 121.5 kcal/mol
Entropy at 298.15 K (vibrations below 60 cm^-1 counted as 60): 570.3 J/(mol K)
Rotational constants (GHz): 0.787, 0.216, 0.179